Enthalpies of homolysis of C=C(CN)C1CC1, computed (isolated molecules, 298.15 K, ±0.4 kcal/mol):

| bond | radicals formed | enthalpy of homolysis (kcal/mol) |
| --- | --- | --- |
| C-H | [CH]=C(CN)C1CC1 + hydrogen atom, [H] | 111.9 |
| C-H | C=C(CN)C1[CH]C1 + hydrogen atom, [H] | 108.7 |
| C-C | C=[C]CN + [CH]1CC1 | 107.7 |
| N-H | C=C(C[NH])C1CC1 + hydrogen atom, [H] | 100.3 |
| C-H | C=C(CN)[C]1CC1 + hydrogen atom, [H] | 96.2 |
| C-C | C=[C]C1CC1 + [CH2]N | 90.3 |
| C-H | C=C([CH]N)C1CC1 + hydrogen atom, [H] | 78.9 |
| C-N | [CH2]C(=C)C1CC1 + amino radical, [NH2] | 73.0 |